**Calculated bond dissociation enthalpies (isolated molecules, 298.15 K, ±1.9 kJ/mol)**

**C#CCP(C)(C)=O**

| bond | radicals formed | bond dissociation enthalpy (kJ/mol) |
| --- | --- | --- |
| C-C | [C]#C + [CH2]P(C)(C)=O | 527.3 |
| C-P | C#C[CH2] + C[P](C)=O | 313.6 |
| C-P | C#CC[P](C)=O + [CH3] | 366.6 |
| C-H | [C]#CCP(C)(C)=O + [H] | 556.3 |
| C-H | C#C[CH]P(C)(C)=O + [H] | 377.3 |
| C-H | C#CCP([CH2])(C)=O + [H] | 431.3 |

**CC(=O)CP(C)(C)=O**

| bond | radicals formed | bond dissociation enthalpy (kJ/mol) |
| --- | --- | --- |
| C-C | [CH3] + CP(C)(=O)C[C]=O | 362.8 |
| C-C | C[C]=O + [CH2]P(C)(C)=O | 357.3 |
| C-P | [CH2]C(C)=O + C[P](C)=O | 339.7 |
| C-P | CC(=O)C[P](C)=O + [CH3] | 360.7 |
| C-H | [CH2]C(=O)CP(C)(C)=O + [H] | 404.1 |
| C-H | CC(=O)[CH]P(C)(C)=O + [H] | 403.9 |
| C-H | [CH2]P(C)(=O)CC(C)=O + [H] | 430.8 |

**CC(C)(C)CP(C)(C)=O**

| bond | radicals formed | bond dissociation enthalpy (kJ/mol) |
| --- | --- | --- |
| C-C | [CH3] + C[C](C)CP(C)(C)=O | 354.9 |
| C-C | C[C](C)C + [CH2]P(C)(C)=O | 359.2 |
| C-P | [CH2]C(C)(C)C + C[P](C)=O | 353.1 |
| C-P | C[P](=O)CC(C)(C)C + [CH3] | 357.3 |
| C-H | [CH2]C(C)(C)CP(C)(C)=O + [H] | 426.7 |
| C-H | CC(C)(C)[CH]P(C)(C)=O + [H] | 409.5 |
| C-H | [CH2]P(C)(=O)CC(C)(C)C + [H] | 428.7 |

**CC(C)CP(C)(C)=O**

| bond | radicals formed | bond dissociation enthalpy (kJ/mol) |
| --- | --- | --- |
| C-C | [CH3] + C[CH]CP(C)(C)=O | 361.3 |
| C-C | C[CH]C + [CH2]P(C)(C)=O | 366.6 |
| C-P | [CH2]C(C)C + C[P](C)=O | 354.6 |
| C-P | CC(C)C[P](C)=O + [CH3] | 358.6 |
| C-H | [CH2]C(C)CP(C)(C)=O + [H] | 426.9 |
| C-H | C[C](C)CP(C)(C)=O + [H] | 397.9 |
| C-H | CC(C)[CH]P(C)(C)=O + [H] | 411.3 |
| C-H | [CH2]P(C)(=O)CC(C)C + [H] | 430.2 |

**CCP(C)(C)=O**

| bond | radicals formed | bond dissociation enthalpy (kJ/mol) |
| --- | --- | --- |
| C-C | [CH3] + [CH2]P(C)(C)=O | 375.3 |
| C-P | [CH2]C + C[P](C)=O | 353.0 |
| C-P | CC[P](C)=O + [CH3] | 360.9 |
| C-H | [CH2]CP(C)(C)=O + [H] | 420.7 |
| C-H | C[CH]P(C)(C)=O + [H] | 410.4 |
| C-H | [CH2]P(C)(=O)CC + [H] | 430.9 |

**COCCP(C)(C)=O**

| bond | radicals formed | bond dissociation enthalpy (kJ/mol) |
| --- | --- | --- |
| C-O | [CH3] + CP(C)(=O)CC[O] | 353.0 |
| C-O | C[O] + [CH2]CP(C)(C)=O | 359.3 |
| C-C | [CH2]OC + [CH2]P(C)(C)=O | 366.4 |
| C-P | [CH2]COC + C[P](C)=O | 361.9 |
| C-P | COCC[P](C)=O + [CH3] | 364.8 |
| C-H | [CH2]OCCP(C)(C)=O + [H] | 404.5 |
| C-H | CO[CH]CP(C)(C)=O + [H] | 395.2 |
| C-H | COC[CH]P(C)(C)=O + [H] | 419.5 |
| C-H | [CH2]P(C)(=O)CCOC + [H] | 430.4 |

**COCP(C)(C)=O**

| bond | radicals formed | bond dissociation enthalpy (kJ/mol) |
| --- | --- | --- |
| C-O | [CH3] + CP(C)(=O)C[O] | 332.6 |
| C-O | C[O] + [CH2]P(C)(C)=O | 347.5 |
| C-P | [CH2]OC + C[P](C)=O | 331.4 |
| C-P | COC[P](C)=O + [CH3] | 363.1 |
| C-H | [CH2]OCP(C)(C)=O + [H] | 405.7 |
| C-H | CO[CH]P(C)(C)=O + [H] | 387.1 |
| C-H | [CH2]P(C)(=O)COC + [H] | 431.4 |

**CP(C)(=O)CB(O)O**

| bond | radicals formed | bond dissociation enthalpy (kJ/mol) |
| --- | --- | --- |
| C-P | [CH3] + C[P](=O)CB(O)O | 367.5 |
| C-P | C[P](C)=O + [CH2]B(O)O | 362.4 |
| C-B | [CH2]P(C)(C)=O + O[B]O | 458.5 |
| B-O | CP(C)(=O)C[B]O + [OH] | 614.5 |
| C-H | [CH2]P(C)(=O)CB(O)O + [H] | 432.1 |
| C-H | CP(C)(=O)[CH]B(O)O + [H] | 409.1 |
| O-H | CP(C)(=O)CB([O])O + [H] | 471.1 |